# Electron affinities of radicals, computed (isolated molecules, 298.15 K, from a machine-learned potential, ±2 kJ/mol)

radical: anion | electron affinity (kJ/mol)
- C1CC2OCOCC2[N]1: C1CC2OCOCC2[N-]1 | 89.4
- O=C(O)[CH]N[SiH3]: O=C(O)[CH-]N[SiH3] | 126.3
- CC[CH]C(N)=O: CC[CH-]C(N)=O | 136.9
- N#C[C]1COOC1: N#C[C-]1COOC1 | 189.7
- [CH2]C(=O)NCSCC=O: [CH2-]C(=O)NCSCC=O | 203.5
- CC(=O)NCS[CH]C=O: CC(=O)NCS[CH-]C=O | 239.5
- CCCC([NH])=O: CCCC([NH-])=O | 271.1
- CC(=O)[N]CSCC=O: CC(=O)[N-]CSCC=O | 321.5
- [C]#CCC(C=C)N=C=O: [C-]#CCC(C=C)N=C=O | 323.3